## Bond dissociation enthalpies, calculated (gas phase, 298.15 K, machine-learned potential, ±1.7 kJ/mol)

### FC(F)C(F)Cl

bond,radicals formed,bond dissociation enthalpy (kJ/mol)
C-Cl,F[CH]C(F)F + [Cl],348
C-C,F[CH]F + F[CH]Cl,376
C-H,F[C](Cl)C(F)F + [H],413
C-H,F[C](F)C(F)Cl + [H],424
C-F,FC(F)[CH]Cl + [F],454
C-F,[F] + F[CH]C(F)Cl,492

### FC(F)Cl

bond,radicals formed,bond dissociation enthalpy (kJ/mol)
C-Cl,F[CH]F + [Cl],361
C-H,F[C](F)Cl + [H],425
C-F,[F] + F[CH]Cl,495